## Bonds broken and formed, calculated (gas phase, 298.15 K, bond dissociation enthalpies in kcal/mol, ±0.5 kcal/mol)

CCc1csc(C)n1 + S -> CS + CCc1cscn1; broken C-C in CCc1csc(C)n1 104.0, S-H in S 90.9; formed C-S in CS 74.4, C-H in CCc1cscn1 111.2; ΔH 194.9 - 185.6 = 9.3 kcal/mol

C=CCCCCC1CC1 + F -> FCCCC1CC1 + C=CC; broken C-C in C=CCCCCC1CC1 74.5, F-H in F 136.3; formed C-F in FCCCC1CC1 113.3, C-H in C=CC 87.4; ΔH 210.8 - 200.7 = 10.1 kcal/mol

ClCCCC1CC1 + Br -> ClC(Br)CCC1CC1 + [H][H]; broken C-H in ClCCCC1CC1 97.8, Br-H in Br 87.2; formed C-Br in ClC(Br)CCC1CC1 65.9, H-H in [H][H] 104.1; ΔH 185.0 - 170.0 = 15.0 kcal/mol

CCCCCCCC=O + Br -> O=CBr + CCCCCCC; broken C-C in CCCCCCCC=O 83.9, Br-H in Br 87.2; formed C-Br in O=CBr 67.7, C-H in CCCCCCC 101.5; ΔH 171.1 - 169.2 = 1.9 kcal/mol

O=Cc1nnsn1 + S -> O=CS + c1nnsn1; broken C-C in O=Cc1nnsn1 97.2, S-H in S 90.9; formed C-S in O=CS 73.9, C-H in c1nnsn1 116.8; ΔH 188.1 - 190.7 = -2.6 kcal/mol